# Computed heats of reaction (gas phase, 298.15 K, ±0.8 kcal/mol)

reaction,type,heat of reaction (kcal/mol),ΔG (kcal/mol)
NNc1cc2ccccc2cn1 + ClCl (chlorine) ⇌ NNc1cc2c(Cl)cccc2cn1 + Cl (hydrogen chloride),chlorination of the aromatic ring,-29.7,-29.1
NNc1cc2ccccc2cn1 + ClCl (chlorine) ⇌ NNc1cc2ccccc2c(Cl)n1 + Cl (hydrogen chloride),chlorination of the aromatic ring,-30.8,-30.4
NNc1cc2ccccc2cn1 + O[N+](=O)[O-] (nitric acid) ⇌ NNc1cc2cccc([N+](=O)[O-])c2cn1 + O (water),nitration of the aromatic ring with nitric acid,-26.0,-24.8
NNc1cc2ccccc2cn1 + O[N+](=O)[O-] (nitric acid) ⇌ NNc1ncc2ccccc2c1[N+](=O)[O-] + O (water),nitration of the aromatic ring with nitric acid,-27.3,-26.4